Computed reaction enthalpies from bond strengths (gas phase, 298.15 K, bond dissociation enthalpies in kJ/mol, ±2 kJ/mol):

CC(=O)OCNCO + [H][H] → O=COCNCO + C
Broken: C-C in CC(=O)OCNCO 389.4, H-H in [H][H] 435.4
Formed: C-H in O=COCNCO 408.8, C-H in C 438.0
ΔH = 824.8 - 846.8 = -22.0 kJ/mol

C#CC(NC(=O)c1ccccc1)OC(C)=O + O → C#CC(O)NC(=O)c1ccccc1 + CC(=O)O
Broken: C-O in C#CC(NC(=O)c1ccccc1)OC(C)=O 299.8, O-H in O 496.4
Formed: C-O in C#CC(O)NC(=O)c1ccccc1 338.1, O-H in CC(=O)O 457.3
ΔH = 796.2 - 795.4 = 0.8 kJ/mol